**Enthalpies of homolysis (computed, isolated molecules, 298.15 K, some bonds left out, ±0.5 kcal/mol)**

CN(C)c1nc(CN)c[nH]1

bond	radicals formed	enthalpy of homolysis (kcal/mol)
C-N	methyl radical ([CH3]) + C[N]c1nc(CN)c[nH]1	64.6
C-N	C[N]C + NCc1c[nH][c]n1	102.1
C-C	CN(C)c1n[c]c[nH]1 + [CH2]N	102.4
C-N	[CH2]c1c[nH]c(N(C)C)n1 + amino radical ([NH2])	73.8
C-H	[CH2]N(C)c1nc(CN)c[nH]1 + hydrogen atom ([H])	91.8
C-H	CN(C)c1nc([CH]N)c[nH]1 + hydrogen atom ([H])	83.5
N-H	CN(C)c1nc(C[NH])c[nH]1 + hydrogen atom ([H])	100.0
C-H	CN(C)c1nc(CN)[c][nH]1 + hydrogen atom ([H])	117.6
N-H	CN(C)C1=NC(CN)=C[N]1 + hydrogen atom ([H])	76.2

CC#CC1NC(=O)C1Cl

bond	radicals formed	enthalpy of homolysis (kcal/mol)
C-C	methyl radical ([CH3]) + [C]#CC1NC(=O)C1Cl	127.1
C-C	[C]#CC + O=C1N[CH]C1Cl	121.9
C-Cl	CC#CC1[CH]C(=O)N1 + chlorine atom ([Cl])	82.7
C-H	[CH2]C#CC1NC(=O)C1Cl + hydrogen atom ([H])	91.4
C-H	CC#C[C]1NC(=O)C1Cl + hydrogen atom ([H])	87.1
N-H	CC#CC1[N]C(=O)C1Cl + hydrogen atom ([H])	109.8
C-H	CC#CC1NC(=O)[C]1Cl + hydrogen atom ([H])	96.5

CS(=O)(=O)CC(=O)Nc1cccc(C2CC2)c1

bond	radicals formed	enthalpy of homolysis (kcal/mol)
C-S	methyl radical ([CH3]) + O=C(C[S](=O)=O)Nc1cccc(C2CC2)c1	74.2
C-S	C[S](=O)=O + [CH2]C(=O)Nc1cccc(C2CC2)c1	69.0
C-C	[CH2]S(C)(=O)=O + O=[C]Nc1cccc(C2CC2)c1	90.9
C-N	CS(=O)(=O)C[C]=O + [NH]c1cccc(C2CC2)c1	88.8
C-N	CS(=O)(=O)CC([NH])=O + [c]1cccc(C2CC2)c1	113.3
C-C	CS(=O)(=O)CC(=O)Nc1c[c]ccc1 + [CH]1CC1	112.9
C-H	[CH2]S(=O)(=O)CC(=O)Nc1cccc(C2CC2)c1 + hydrogen atom ([H])	105.0
C-H	CS(=O)(=O)[CH]C(=O)Nc1cccc(C2CC2)c1 + hydrogen atom ([H])	99.3
N-H	CS(=O)(=O)CC(=O)[N]c1cccc(C2CC2)c1 + hydrogen atom ([H])	97.3
C-H	CS(=O)(=O)CC(=O)Nc1[c]ccc(C2CC2)c1 + hydrogen atom ([H])	113.9
C-H	CS(=O)(=O)CC(=O)Nc1c[c]cc(C2CC2)c1 + hydrogen atom ([H])	112.6
C-H	CS(=O)(=O)CC(=O)Nc1cc[c]c(C2CC2)c1 + hydrogen atom ([H])	112.9
C-H	CS(=O)(=O)CC(=O)Nc1cccc([C]2CC2)c1 + hydrogen atom ([H])	98.0
C-H	CS(=O)(=O)CC(=O)Nc1cccc(C2[CH]C2)c1 + hydrogen atom ([H])	108.3
C-H	CS(=O)(=O)CC(=O)Nc1[c]c(C2CC2)ccc1 + hydrogen atom ([H])	113.3

CN=CCc1ccco1

bond	radicals formed	enthalpy of homolysis (kcal/mol)
C-N	methyl radical ([CH3]) + [N]=CCc1ccco1	74.6
C-C	[CH]=NC + [CH2]c1ccco1	74.1
C-C	[CH2]C=NC + [c]1ccco1	100.3
C-H	[CH2]N=CCc1ccco1 + hydrogen atom ([H])	89.2
C-H	CN=[C]Cc1ccco1 + hydrogen atom ([H])	97.9
C-H	CN=C[CH]c1ccco1 + hydrogen atom ([H])	77.2
C-H	CN=CCc1[c]cco1 + hydrogen atom ([H])	120.0
C-H	CN=CCc1c[c]co1 + hydrogen atom ([H])	119.8
C-H	CN=CCc1cc[c]o1 + hydrogen atom ([H])	119.8

COc1cc(C(=O)Nc2nnc(B(O)OC(C)=O)s2)c[nH]1

bond	radicals formed	enthalpy of homolysis (kcal/mol)
C-O	methyl radical ([CH3]) + CC(=O)OB(O)c1nnc(NC(=O)c2c[nH]c([O])c2)s1	49.8
C-O	methoxy radical (C[O]) + CC(=O)OB(O)c1nnc(NC(=O)c2c[c][nH]c2)s1	108.2
C-C	COc1c[c]c[nH]1 + CC(=O)OB(O)c1nnc(N[C]=O)s1	114.2
C-N	COc1cc([C]=O)c[nH]1 + CC(=O)OB(O)c1nnc([NH])s1	84.8
C-B	COc1cc(C(=O)Nc2nn[c]s2)c[nH]1 + CC(=O)O[B]O	123.5
B-O	COc1cc(C(=O)Nc2nnc([B]OC(C)=O)s2)c[nH]1 + hydroxyl radical ([OH])	155.6
B-O	COc1cc(C(=O)Nc2nnc([B]O)s2)c[nH]1 + CC([O])=O	137.6
C-O	COc1cc(C(=O)Nc2nnc(B([O])O)s2)c[nH]1 + acetyl radical (C[C]=O)	105.6
C-C	COc1cc(C(=O)Nc2nnc(B(O)O[C]=O)s2)c[nH]1 + methyl radical ([CH3])	97.0
C-H	[CH2]Oc1cc(C(=O)Nc2nnc(B(O)OC(C)=O)s2)c[nH]1 + hydrogen atom ([H])	99.0
C-H	COc1[c]c(C(=O)Nc2nnc(B(O)OC(C)=O)s2)c[nH]1 + hydrogen atom ([H])	119.9
N-H	COc1cc(C(=O)[N]c2nnc(B(O)OC(C)=O)s2)c[nH]1 + hydrogen atom ([H])	97.0
O-H	COc1cc(C(=O)Nc2nnc(B([O])OC(C)=O)s2)c[nH]1 + hydrogen atom ([H])	117.8
C-H	[CH2]C(=O)OB(O)c1nnc(NC(=O)c2c[nH]c(OC)c2)s1 + hydrogen atom ([H])	98.2
C-H	COc1cc(C(=O)Nc2nnc(B(O)OC(C)=O)s2)[c][nH]1 + hydrogen atom ([H])	118.3
N-H	COC1=CC(C(=O)Nc2nnc(B(O)OC(C)=O)s2)=C[N]1 + hydrogen atom ([H])	87.8

Cc1ncc(NC(C)(C)C)nc1CO

bond	radicals formed	enthalpy of homolysis (kcal/mol)
C-C	methyl radical ([CH3]) + CC(C)(C)Nc1cn[c]c(CO)n1	101.7
C-N	Cc1nc[c]nc1CO + CC(C)(C)[NH]	101.3
C-N	Cc1ncc([NH])nc1CO + tert-butyl radical (C[C](C)C)	73.8
C-C	C[C](C)Nc1cnc(C)c(CO)n1 + methyl radical ([CH3])	83.3
C-C	Cc1[c]nc(NC(C)(C)C)cn1 + [CH2]O	97.1
C-O	[CH2]c1nc(NC(C)(C)C)cnc1C + hydroxyl radical ([OH])	85.6
C-H	[CH2]c1ncc(NC(C)(C)C)nc1CO + hydrogen atom ([H])	88.8
C-H	Cc1n[c]c(NC(C)(C)C)nc1CO + hydrogen atom ([H])	105.9
N-H	Cc1ncc([N]C(C)(C)C)nc1CO + hydrogen atom ([H])	91.8
C-H	[CH2]C(C)(C)Nc1cnc(C)c(CO)n1 + hydrogen atom ([H])	102.0
C-H	Cc1ncc(NC(C)(C)C)nc1[CH]O + hydrogen atom ([H])	78.4
O-H	Cc1ncc(NC(C)(C)C)nc1C[O] + hydrogen atom ([H])	108.2